Geometry (computed, gas phase, Å, at the energy minimum)

21
C5H9N3O3S
C -0.386 -0.670 2.441
H 1.563 0.090 -4.264
O -0.672 2.676 0.364
O -0.717 -1.045 -2.158
N 0.554 -0.271 3.479
H 0.930 -1.088 3.941
C 0.266 -0.281 -2.657
S -0.043 1.439 0.699
N -0.979 -0.564 -0.871
C 0.736 -0.571 -4.030
H 1.057 -1.607 -4.105
N 0.676 0.639 -1.840
O 1.320 1.408 1.133
H -0.072 -0.411 -4.741
C -1.062 0.556 1.844
H -1.282 1.292 2.618
C -0.130 0.415 -0.757
H -1.975 0.314 1.303
H 0.052 -1.272 1.637
H -1.168 -1.275 2.900
H 1.332 0.225 3.063
SMILES: Cc1nc(S(=O)(=O)CCN)no1

27
C8H5F3N6O4S
H -1.103 -3.983 -3.093
C -0.691 -1.918 -0.646
O -1.891 -2.838 -5.077
H 2.180 3.214 0.244
N -1.395 -0.698 -2.427
N -1.803 -1.759 -4.506
H -1.251 0.559 2.690
H 3.055 2.811 1.722
F -0.951 2.924 3.308
N 1.449 0.185 0.793
S -0.227 -1.950 1.098
F 0.197 3.971 1.816
O -1.439 -2.128 1.833
C 0.306 -0.322 1.364
C -0.343 0.601 2.121
O 0.862 -2.855 1.211
C -1.066 -3.066 -2.523
C 0.211 2.965 2.680
H 3.326 1.864 0.250
O -2.007 -0.666 -4.987
C -1.401 -1.833 -3.083
C 1.517 1.424 1.195
C 2.582 2.394 0.835
N -1.030 -0.738 -1.145
N 0.439 1.729 2.015
N -0.692 -3.103 -1.258
F 1.165 3.215 3.570
SMILES: Cc1nc(S(=O)(=O)c2ncc([N+](=O)[O-])nn2)cn1C(F)(F)F

16
C4H6N2O3S
C 0.714 0.022 0.065
H -2.473 2.235 -1.342
H -3.127 1.569 0.154
C 0.761 1.227 0.668
O 2.963 -0.759 0.934
C -1.148 0.950 -0.301
N 1.318 -2.551 0.564
H 0.593 -2.915 -0.037
H 1.052 -2.496 1.536
C -2.512 1.346 -0.715
H -2.956 0.530 -1.275
O 2.282 -1.419 -1.373
N -0.518 -0.150 -0.552
S 1.980 -1.179 -0.006
O -0.432 1.841 0.437
H 1.502 1.750 1.240
SMILES: Cc1nc(S(N)(=O)=O)co1

29
C9H15N3OSi
H 3.392 -0.892 1.706
H 1.344 0.969 -2.820
C 2.641 -1.457 1.161
H -1.831 -1.845 -2.294
H -0.121 -1.774 -2.727
N 0.846 -0.481 -0.110
N 0.344 0.051 4.598
O 2.129 -1.152 3.892
H -2.482 2.298 -1.496
H 0.121 1.590 -3.935
C 1.340 -0.718 1.109
C -1.071 -1.242 -2.793
H 2.530 -2.402 1.687
N -0.523 0.386 2.137
H -1.933 1.141 0.844
H -3.314 0.741 -1.434
H 2.967 -1.632 0.139
H -0.494 0.531 4.328
H -2.927 1.474 -2.986
C -2.560 1.319 -1.970
Si -0.915 0.438 -2.006
H 0.588 -0.092 5.559
C 0.373 1.460 -2.881
C 1.121 -0.512 3.648
C -0.995 0.607 0.912
C -0.324 0.177 -0.231
H 0.465 2.449 -2.432
H -1.343 -1.159 -3.846
C 0.631 -0.274 2.243
SMILES: Cc1nc([Si](C)(C)C)cnc1C(N)=O

24
C8H4BrN5O6
H 0.450 1.676 2.281
C 1.314 -1.857 -1.768
N -2.081 -0.847 -2.477
O 5.245 -2.162 0.272
H 2.675 -0.698 0.744
C -2.310 1.231 0.270
O -3.681 1.702 2.035
H -1.181 1.442 2.946
O -3.454 3.216 0.480
N -2.780 0.685 -0.793
Br 1.724 -3.029 -3.160
N -0.115 0.279 0.285
O 3.340 -2.129 -0.867
C -1.867 -0.149 -1.378
C 0.004 -1.233 -1.721
C -0.983 1.068 0.856
O -0.888 -1.524 -2.675
H -0.827 2.875 1.991
C 4.148 -1.726 0.208
N -3.237 2.131 0.982
N 2.102 -1.537 -0.816
C -0.610 1.811 2.096
O 3.580 -0.884 1.051
C -0.569 -0.342 -0.843
SMILES: Cc1nc2c(/C(Br)=N/OC(=O)O)onc2nc1[N+](=O)[O-]

19
C7H8N2O2
H -1.034 -2.371 -0.044
H -1.309 3.395 1.853
O 1.168 -3.127 -1.479
C 0.712 -1.574 1.143
N -1.029 1.045 -0.265
H -1.361 3.627 0.097
H 0.976 -1.405 -3.288
C -0.773 3.233 0.919
C -0.550 1.787 0.694
C 0.239 -0.135 1.152
H 1.767 -1.736 0.936
C -0.509 -0.205 0.067
C 0.564 -2.074 -1.412
H 0.388 -2.201 1.969
O 0.254 1.145 1.623
H 0.017 -0.309 -2.341
H 0.175 3.763 0.976
C -0.201 -1.679 -0.168
N 0.507 -1.180 -2.430
SMILES: Cc1nc2c(o1)C[C@@H]2C(N)=O